Bond lengths and angles, computed (gas phase, atoms numbered as in the SMILES, hydrogens last):

NS(=O)(=O)[C@H]1CC[C@H]2COC[C@H]2C1:

bond: length (Å)
N1-S2: 1.649
S2=O3: 1.430
S2=O4: 1.430
S2-C5: 1.779
C5-C6: 1.523
C6-C7: 1.527
C7-C8: 1.525
C8-C9: 1.531
C9-O10: 1.429
O10-C11: 1.426
C11-C12: 1.519
C12-C13: 1.529
C13-C5: 1.523
C12-C8: 1.534

angle: value (degrees)
N1-S2-O3: 107.7
N1-S2-O4: 107.3
N1-S2-C5: 103.5
O3-S2-O4: 121.3
O3-S2-C5: 107.8
O4-S2-C5: 107.8
S2-C5-C6: 111.7
S2-C5-C13: 111.6
C6-C5-C13: 111.3
C5-C6-C7: 109.8
C6-C7-C8: 113.3
C7-C8-C9: 115.2
C7-C8-C12: 114.8
C9-C8-C12: 101.8

NS(=O)(=O)[C@H]1CC[C@H]2COC[C@@H]2C1:

bond: length (Å)
N1-S2: 1.650
S2=O3: 1.430
S2=O4: 1.432
S2-C5: 1.788
C5-C6: 1.535
C6-C7: 1.533
C7-C8: 1.514
C8-C9: 1.515
C9-O10: 1.433
O10-C11: 1.433
C11-C12: 1.516
C12-C13: 1.515
C13-C5: 1.538
C12-C8: 1.523

angle: value (degrees)
N1-S2-O3: 107.8
N1-S2-O4: 107.0
N1-S2-C5: 102.3
O3-S2-O4: 121.0
O3-S2-C5: 107.3
O4-S2-C5: 109.9
S2-C5-C6: 112.4
S2-C5-C13: 110.0
C6-C5-C13: 113.7
C5-C6-C7: 114.9
C6-C7-C8: 108.8
C7-C8-C9: 119.8
C7-C8-C12: 110.9
C9-C8-C12: 100.4

NS(=O)(=O)[C@H]1CC[C@@H]2COC[C@H]2C1:

bond: length (Å)
N1-S2: 1.649
S2=O3: 1.430
S2=O4: 1.430
S2-C5: 1.779
C5-C6: 1.530
C6-C7: 1.533
C7-C8: 1.515
C8-C9: 1.515
C9-O10: 1.433
O10-C11: 1.432
C11-C12: 1.515
C12-C13: 1.516
C13-C5: 1.531
C12-C8: 1.523

angle: value (degrees)
N1-S2-O3: 107.5
N1-S2-O4: 107.4
N1-S2-C5: 103.5
O3-S2-O4: 121.4
O3-S2-C5: 107.9
O4-S2-C5: 107.7
S2-C5-C6: 111.2
S2-C5-C13: 111.3
C6-C5-C13: 113.5
C5-C6-C7: 111.5
C6-C7-C8: 108.9
C7-C8-C9: 120.0
C7-C8-C12: 110.8
C9-C8-C12: 100.5